**Vibrations (computed, gas phase, harmonic)**

COC(=O)c1ccncc1Oc1nnns1, C8H6N4O3S:

Frequencies (harmonic, cm-1): 20, 45, 64, 93, 103, 147, 164, 187, 243, 258, 282, 323, 350, 414, 446, 470, 548, 579, 590, 638, 653, 673, 702, 716, 776, 822, 831, 868, 869, 934, 947, 998, 1005, 1079, 1101, 1140, 1186, 1210, 1219, 1233, 1252, 1281, 1314, 1325, 1335, 1441, 1480, 1495, 1497, 1507, 1526, 1607, 1647, 1786, 3070, 3156, 3188, 3188, 3191, 3229
Zero-point energy: 3.995 eV
Entropy at 298.15 K (vibrations below 60 cm^-1 counted as 60): 492.1 J/(mol K)
Rotational constants (GHz): 0.703, 0.417, 0.299

CS(=O)(=O)[C@@H]1CC[C@@H](CF)C1, C7H13FO2S:

Frequencies (harmonic, cm-1): 44, 63, 93, 135, 181, 193, 229, 238, 287, 316, 339, 392, 480, 507, 533, 625, 656, 702, 788, 828, 876, 927, 929, 941, 966, 976, 980, 1015, 1030, 1096, 1127, 1144, 1170, 1179, 1207, 1262, 1269, 1285, 1304, 1312, 1325, 1349, 1359, 1366, 1377, 1409, 1423, 1463, 1464, 1493, 1498, 1515, 1520, 3041, 3056, 3058, 3059, 3063, 3068, 3090, 3108, 3110, 3119, 3122, 3168, 3176
Zero-point energy: 5.482 eV
Entropy at 298.15 K (vibrations below 60 cm^-1 counted as 60): 442.7 J/(mol K)
Rotational constants (GHz): 2.151, 0.540, 0.503

CC[C@@H]1C=CCCC1, C8H14:

Frequencies (harmonic, cm-1): 82, 116, 207, 237, 272, 326, 379, 439, 477, 544, 671, 731, 768, 822, 879, 897, 935, 951, 993, 1003, 1028, 1057, 1086, 1093, 1135, 1145, 1172, 1229, 1255, 1280, 1289, 1323, 1348, 1371, 1382, 1389, 1392, 1417, 1432, 1483, 1493, 1494, 1501, 1508, 1516, 1700, 2978, 3012, 3015, 3022, 3029, 3036, 3062, 3064, 3083, 3084, 3109, 3119, 3138, 3165
Zero-point energy: 5.527 eV
Entropy at 298.15 K (vibrations below 60 cm^-1 counted as 60): 367.6 J/(mol K)
Rotational constants (GHz): 4.110, 1.365, 1.100

NC[C@@H]1O[C@H](C(F)(F)F)[C@@H](F)C[C@@H]1C(F)(F)F, C8H10F7NO:

Frequencies (harmonic, cm-1): 38, 48, 50, 99, 104, 132, 162, 167, 215, 243, 263, 271, 288, 296, 334, 347, 392, 416, 429, 456, 516, 530, 543, 566, 586, 629, 661, 710, 784, 827, 863, 867, 881, 961, 992, 1021, 1043, 1075, 1096, 1120, 1135, 1159, 1167, 1178, 1184, 1203, 1216, 1242, 1248, 1267, 1303, 1306, 1318, 1336, 1348, 1366, 1387, 1396, 1417, 1441, 1448, 1463, 1505, 1505, 1658, 2998, 3015, 3032, 3057, 3073, 3096, 3106, 3130, 3511, 3597
Zero-point energy: 5.321 eV
Entropy at 298.15 K (vibrations below 60 cm^-1 counted as 60): 525.2 J/(mol K)
Rotational constants (GHz): 0.650, 0.356, 0.282